**Computed conformers (isolated molecules, atoms numbered as in the SMILES, hydrogens last, from a machine-learned potential, ±0.4 kJ/mol)**

CSN1CCC(C(N)=O)CC1:

conformer: shape, ΔE (kJ/mol)
- 1: C1-S2-N3-C4 -67°; C5-C6-C7-N8 112°; C6-C7-N8-H20 178°; S2 on N3 equatorial; C7 on C6 equatorial, 0.0
- 2: C1-S2-N3-C4 -110°; C5-C6-C7-N8 -118°; C6-C7-N8-H20 179°; S2 on N3 equatorial; C7 on C6 equatorial, 3.6
- 3: C1-S2-N3-C4 125°; C5-C6-C7-N8 -61°; C6-C7-N8-H20 178°; S2 on N3 equatorial; C7 on C6 equatorial, 8.6
- 4: C1-S2-N3-C4 66°; C5-C6-C7-N8 132°; C6-C7-N8-H20 180°, 20.9
- 5: C1-S2-N3-C4 102°; C5-C6-C7-N8 -39°; C6-C7-N8-H20 -171°, 23.7

C/C=C(/OC(C)=O)C1CC1:

- 1: C2-C3-O4-C5 -119°; C3-O4-C5-C6 -175°; C2-C3-C8-C9 -55°, 0.0
- 2: C2-C3-O4-C5 91°; C3-O4-C5-C6 178°; C2-C3-C8-C9 -49°, 3.1
- 3: C2-C3-O4-C5 -87°; C3-O4-C5-C6 3°; C2-C3-C8-C9 -136°, 14.0
- 4: C2-C3-O4-C5 -112°; C3-O4-C5-C6 -176°; C2-C3-C8-C9 39°, 14.6

COC1=CC(=O)C=CC1=O:

- 1: C1-O2-C3-C4 0°, 0.0
- 2: C1-O2-C3-C4 151°, 15.2

O=[N+]([O-])c1ccc(C[C@H](S)CO)cc1:

- 1: O1-N2-C4-C5 179°; C6-C7-C8-C9 -94°; C7-C8-C9-S10 -177°; C8-C9-S10-H20 174°; C8-C9-C11-O12 56°, 0.0
- 2: O1-N2-C4-C5 1°; C6-C7-C8-C9 -72°; C7-C8-C9-S10 -64°; C8-C9-S10-H20 -61°; C8-C9-C11-O12 -176°, 3.5
- 3: O1-N2-C4-C5 1°; C6-C7-C8-C9 -95°; C7-C8-C9-S10 -175°; C8-C9-S10-H20 -70°; C8-C9-C11-O12 56°, 3.6
- 4: O1-N2-C4-C5 -1°; C6-C7-C8-C9 72°; C7-C8-C9-S10 -176°; C8-C9-S10-H20 157°; C8-C9-C11-O12 178°, 6.9

COc1ccc(CC(=O)N(C)CCl)cc1:

- 1: C1-O2-C3-C4 -180°; C5-C6-C7-C8 45°; C6-C7-C8-O9 -106°; C7-C8-N10-C11 172°; C8-N10-C12-Cl13 83°, 0.0
- 2: C1-O2-C3-C4 -179°; C5-C6-C7-C8 -43°; C6-C7-C8-O9 106°; C7-C8-N10-C11 -173°; C8-N10-C12-Cl13 -84°, 0.1
- 3: C1-O2-C3-C4 179°; C5-C6-C7-C8 -140°; C6-C7-C8-O9 -107°; C7-C8-N10-C11 -11°; C8-N10-C12-Cl13 90°, 2.3
- 4: C1-O2-C3-C4 0°; C5-C6-C7-C8 139°; C6-C7-C8-O9 106°; C7-C8-N10-C11 12°; C8-N10-C12-Cl13 -89°, 3.3

CC(=O)OBCOc1ccccc1:

- 1: C1-C2-O4-B5 180°; C2-O4-B5-C6 0°; O4-B5-C6-O7 180°; B5-C6-O7-C8 180°; C6-O7-C8-C9 -1°, 0.0
- 2: C1-C2-O4-B5 -153°; C2-O4-B5-C6 -175°; O4-B5-C6-O7 -4°; B5-C6-O7-C8 -69°; C6-O7-C8-C9 174°, 1.5
- 3: C1-C2-O4-B5 167°; C2-O4-B5-C6 175°; O4-B5-C6-O7 -4°; B5-C6-O7-C8 -70°; C6-O7-C8-C9 177°, 1.8
- 4: C1-C2-O4-B5 169°; C2-O4-B5-C6 -3°; O4-B5-C6-O7 -173°; B5-C6-O7-C8 69°; C6-O7-C8-C9 -175°, 3.3
- 5: C1-C2-O4-B5 -160°; C2-O4-B5-C6 -177°; O4-B5-C6-O7 167°; B5-C6-O7-C8 -65°; C6-O7-C8-C9 -4°, 4.6